## Calculated reaction enthalpies from bond strengths (gas phase, 298.15 K, bond dissociation enthalpies in kJ/mol, ±2 kJ/mol)

CC(=O)C=C(O)CCl + hydrogen bromide, Br -> O=C(C=C(O)CCl)CBr + hydrogen, [H][H]
Broken: C-H in CC(=O)C=C(O)CCl 402, Br-H in hydrogen bromide, Br 365
Formed: C-Br in O=C(C=C(O)CCl)CBr 255, H-H in hydrogen, [H][H] 435
ΔH = 767 - 690 = 77 kJ/mol